**Computed conformers (gas phase, atoms numbered as in the SMILES, hydrogens last, machine-learned potential, ±0.1 kcal/mol)**

**C[Si](C)(C)[C@@H]1N[C@@H]1c1ccccc1**

conformer	shape	relative energy (kcal/mol)
1	C1-Si2-C5-N6 154°; N6-C7-C8-C9 -154°	0.00
2	C1-Si2-C5-N6 -86°; N6-C7-C8-C9 31°	1.20

**Cc1ccc([C@@H]2N[C@@H]2C(N)=O)cc1**

conformer	shape	relative energy (kcal/mol)
1	C4-C5-C6-N7 141°; N7-C8-C9-N10 3°; C8-C9-N10-H22 -170°	0.00
2	C4-C5-C6-N7 -172°; N7-C8-C9-N10 176°; C8-C9-N10-H22 13°; hydrogen bond N7-H···O11 2.27 Å	2.22

**Cc1ccc([C@@H]2N[C@@H]2C2CC2)cc1**

conformer	shape	relative energy (kcal/mol)
1	C4-C5-C6-N7 152°; N7-C8-C9-C10 59°	0.00
2	C4-C5-C6-N7 177°; N7-C8-C9-C10 174°	0.28
3	C4-C5-C6-N7 148°; N7-C8-C9-C10 170°	1.83
4	C4-C5-C6-N7 -17°; N7-C8-C9-C10 -63°	2.54
5	C4-C5-C6-N7 140°; N7-C8-C9-C10 55°	2.74

**Cc1ccc([C@@H]2N[C@@H]2[C@@H]2CO2)cc1**

conformer	shape	relative energy (kcal/mol)
1	C4-C5-C6-N7 172°; N7-C8-C9-C10 172°	0.00
2	C4-C5-C6-N7 177°; N7-C8-C9-C10 172°	0.01
3	C4-C5-C6-N7 -173°; N7-C8-C9-C10 -117°	0.84
4	C4-C5-C6-N7 149°; N7-C8-C9-C10 55°; hydrogen bond N7-H···O11 2.25 Å	1.47

**Cc1ccc([C@@H]2N[C@H]2[C@@H]2CO2)cc1**

conformer	shape	relative energy (kcal/mol)
1	C4-C5-C6-N7 -167°; N7-C8-C9-C10 116°	0.00
2	C4-C5-C6-N7 119°; N7-C8-C9-C10 -121°	2.17
3	C4-C5-C6-N7 129°; N7-C8-C9-C10 -120°	2.20
4	C4-C5-C6-N7 -65°; N7-C8-C9-C10 -121°	2.21
5	C4-C5-C6-N7 136°; N7-C8-C9-C10 -120°	2.21

**Cc1ccc([C@@H]2N[C@H]2[C@H]2CO2)cc1**

conformer	shape	relative energy (kcal/mol)
1	C4-C5-C6-N7 15°; N7-C8-C9-C10 -44°	0.00
2	C4-C5-C6-N7 9°; N7-C8-C9-C10 51°	3.52
3	C4-C5-C6-N7 -53°; N7-C8-C9-C10 85°	4.05
4	C4-C5-C6-N7 125°; N7-C8-C9-C10 58°	4.22